Bond dissociation enthalpies, computed (gas phase, 298.15 K, ±2 kJ/mol)

**C=CC(CCO)OC(=O)Cc1ccc(OC)cc1**

bond,radicals formed,bond dissociation enthalpy (kJ/mol)
C-C,[CH]=C + COc1ccc(CC(=O)O[CH]CCO)cc1,418.8
C-C,C=C[CH]OC(=O)Cc1ccc(OC)cc1 + [CH2]CO,325.7
C-C,[CH2]C(C=C)OC(=O)Cc1ccc(OC)cc1 + [CH2]O,380.1
C-O,[CH2]CC(C=C)OC(=O)Cc1ccc(OC)cc1 + [OH],404.5
C-O,C=C[CH]CCO + COc1ccc(CC([O])=O)cc1,329.7
C-O,C=CC([O])CCO + COc1ccc(C[C]=O)cc1,427.0
C-C,C=CC(CCO)O[C]=O + [CH2]c1ccc(OC)cc1,339.8
C-C,[CH2]C(=O)OC(C=C)CCO + COc1cc[c]cc1,416.7
C-O,C=CC(CCO)OC(=O)Cc1cc[c]cc1 + C[O],423.3
C-O,C=CC(CCO)OC(=O)Cc1ccc([O])cc1 + [CH3],268.5
C-H,[CH]=CC(CCO)OC(=O)Cc1ccc(OC)cc1 + [H],467.2
C-H,C=[C]C(CCO)OC(=O)Cc1ccc(OC)cc1 + [H],459.9
C-H,C=C[C](CCO)OC(=O)Cc1ccc(OC)cc1 + [H],363.7
C-H,C=CC([CH]CO)OC(=O)Cc1ccc(OC)cc1 + [H],423.9
C-H,C=CC(C[CH]O)OC(=O)Cc1ccc(OC)cc1 + [H],401.1
O-H,C=CC(CC[O])OC(=O)Cc1ccc(OC)cc1 + [H],452.1
C-H,C=CC(CCO)OC(=O)[CH]c1ccc(OC)cc1 + [H],363.8
C-H,C=CC(CCO)OC(=O)Cc1[c]cc(OC)cc1 + [H],471.9
C-H,C=CC(CCO)OC(=O)Cc1c[c]c(OC)cc1 + [H],475.5
C-H,[CH2]Oc1ccc(CC(=O)OC(C=C)CCO)cc1 + [H],408.6

**C=CC(CCl)OC(=O)CC(F)F**

bond,radicals formed,bond dissociation enthalpy (kJ/mol)
C-C,[CH]=C + O=C(CC(F)F)O[CH]CCl,410.4
C-C,C=C[CH]OC(=O)CC(F)F + [CH2]Cl,304.9
C-Cl,[CH2]C(C=C)OC(=O)CC(F)F + [Cl],354.7
C-O,C=C[CH]CCl + [O]C(=O)CC(F)F,323.3
C-O,C=CC([O])CCl + O=[C]CC(F)F,429.9
C-C,C=CC(CCl)O[C]=O + [CH2]C(F)F,395.4
C-C,[CH2]C(=O)OC(C=C)CCl + F[CH]F,379.9
C-F,C=CC(CCl)OC(=O)C[CH]F + [F],508.0
C-H,[CH]=CC(CCl)OC(=O)CC(F)F + [H],468.0
C-H,C=[C]C(CCl)OC(=O)CC(F)F + [H],460.7
C-H,C=C[C](CCl)OC(=O)CC(F)F + [H],356.5
C-H,C=CC([CH]Cl)OC(=O)CC(F)F + [H],412.3
C-H,C=CC(CCl)OC(=O)[CH]C(F)F + [H],412.3
C-H,C=CC(CCl)OC(=O)C[C](F)F + [H],431.3

**C=CC(CCl)OC(C)=O**

bond,radicals formed,bond dissociation enthalpy (kJ/mol)
C-C,[CH]=C + CC(=O)O[CH]CCl,406.6
C-C,C=C[CH]OC(C)=O + [CH2]Cl,302.0
C-Cl,[CH2]C(C=C)OC(C)=O + [Cl],354.8
C-O,C=C[CH]CCl + CC([O])=O,312.0
C-O,C=CC([O])CCl + C[C]=O,423.3
C-C,C=CC(CCl)O[C]=O + [CH3],395.3
C-H,[CH]=CC(CCl)OC(C)=O + [H],466.3
C-H,C=[C]C(CCl)OC(C)=O + [H],459.3
C-H,C=C[C](CCl)OC(C)=O + [H],354.0
C-H,C=CC([CH]Cl)OC(C)=O + [H],410.9
C-H,[CH2]C(=O)OC(C=C)CCl + [H],412.7

**C=CC(CF)OC(=O)CCCl**

bond,radicals formed,bond dissociation enthalpy (kJ/mol)
C-C,[CH]=C + O=C(CCCl)O[CH]CF,413.8
C-C,C=C[CH]OC(=O)CCCl + [CH2]F,316.1
C-F,[CH2]C(C=C)OC(=O)CCCl + [F],470.8
C-O,C=C[CH]CF + [O]C(=O)CCCl,318.6
C-O,C=CC([O])CF + O=[C]CCCl,425.1
C-C,C=CC(CF)O[C]=O + [CH2]CCl,389.5
C-C,[CH2]C(=O)OC(C=C)CF + [CH2]Cl,354.2
C-Cl,[CH2]CC(=O)OC(C=C)CF + [Cl],352.5
C-H,[CH]=CC(CF)OC(=O)CCCl + [H],469.0
C-H,C=[C]C(CF)OC(=O)CCCl + [H],459.4
C-H,C=C[C](CF)OC(=O)CCCl + [H],359.1
C-H,C=CC([CH]F)OC(=O)CCCl + [H],420.3
C-H,C=CC(CF)OC(=O)[CH]CCl + [H],398.3
C-H,C=CC(CF)OC(=O)C[CH]Cl + [H],410.2